Computed bond dissociation enthalpies (isolated molecules, 298.15 K, ±0.02 eV)

**CCC(=O)Nc1cccc(OC)c1**

| bond | radicals formed | bond dissociation enthalpy (eV) |
| --- | --- | --- |
| C-H | CCC(=O)Nc1cc[c]c(OC)c1 + [H] | 4.950 |
| C-H | CCC(=O)Nc1[c]ccc(OC)c1 + [H] | 4.948 |
| C-H | CCC(=O)Nc1c[c]cc(OC)c1 + [H] | 4.890 |
| C-H | CCC(=O)Nc1[c]c(OC)ccc1 + [H] | 4.885 |
| C-N | CCC([NH])=O + COc1c[c]ccc1 | 4.779 |
| C-O | CCC(=O)Nc1c[c]ccc1 + C[O] | 4.447 |
| C-H | [CH2]CC(=O)Nc1cccc(OC)c1 + [H] | 4.419 |
| C-H | [CH2]Oc1cccc(NC(=O)CC)c1 + [H] | 4.250 |
| N-H | CCC(=O)[N]c1cccc(OC)c1 + [H] | 4.246 |
| C-H | C[CH]C(=O)Nc1cccc(OC)c1 + [H] | 4.028 |
| C-C | [CH2]C + COc1cccc(N[C]=O)c1 | 3.775 |
| C-C | [CH3] + [CH2]C(=O)Nc1cccc(OC)c1 | 3.728 |
| C-N | CC[C]=O + COc1cccc([NH])c1 | 3.603 |
| C-O | CCC(=O)Nc1cccc([O])c1 + [CH3] | 2.848 |

**CCC(=O)Nc1cccc(S)c1**

| bond | radicals formed | bond dissociation enthalpy (eV) |
| --- | --- | --- |
| C-H | CCC(=O)Nc1cc[c]c(S)c1 + [H] | 4.947 |
| C-H | CCC(=O)Nc1[c]ccc(S)c1 + [H] | 4.930 |
| C-H | CCC(=O)Nc1[c]c(S)ccc1 + [H] | 4.903 |
| C-H | CCC(=O)Nc1c[c]cc(S)c1 + [H] | 4.893 |
| C-N | CCC([NH])=O + Sc1c[c]ccc1 | 4.768 |
| C-H | [CH2]CC(=O)Nc1cccc(S)c1 + [H] | 4.419 |
| N-H | CCC(=O)[N]c1cccc(S)c1 + [H] | 4.189 |
| C-H | C[CH]C(=O)Nc1cccc(S)c1 + [H] | 4.029 |
| C-S | CCC(=O)Nc1c[c]ccc1 + [SH] | 3.817 |
| C-C | [CH2]C + O=[C]Nc1cccc(S)c1 | 3.787 |
| C-C | [CH3] + [CH2]C(=O)Nc1cccc(S)c1 | 3.732 |
| C-N | CC[C]=O + [NH]c1cccc(S)c1 | 3.624 |
| S-H | CCC(=O)Nc1cccc([S])c1 + [H] | 3.498 |

**CCC(=O)Nc1cccc(SC)c1**

| bond | radicals formed | bond dissociation enthalpy (eV) |
| --- | --- | --- |
| C-H | CCC(=O)Nc1[c]ccc(SC)c1 + [H] | 4.932 |
| C-H | CCC(=O)Nc1cc[c]c(SC)c1 + [H] | 4.930 |
| C-H | CCC(=O)Nc1c[c]cc(SC)c1 + [H] | 4.888 |
| C-H | CCC(=O)Nc1[c]c(SC)ccc1 + [H] | 4.858 |
| C-N | CCC([NH])=O + CSc1c[c]ccc1 | 4.779 |
| C-H | [CH2]CC(=O)Nc1cccc(SC)c1 + [H] | 4.389 |
| N-H | CCC(=O)[N]c1cccc(SC)c1 + [H] | 4.162 |
| C-H | [CH2]Sc1cccc(NC(=O)CC)c1 + [H] | 4.094 |
| C-H | C[CH]C(=O)Nc1cccc(SC)c1 + [H] | 4.027 |
| C-C | [CH2]C + CSc1cccc(N[C]=O)c1 | 3.779 |
| C-S | CCC(=O)Nc1c[c]ccc1 + C[S] | 3.774 |
| C-C | [CH3] + [CH2]C(=O)Nc1cccc(SC)c1 | 3.728 |
| C-N | CC[C]=O + CSc1cccc([NH])c1 | 3.615 |
| C-S | CCC(=O)Nc1cccc([S])c1 + [CH3] | 2.945 |

**CCC(=O)Nc1cccc([N+](=O)[O-])c1**

| bond | radicals formed | bond dissociation enthalpy (eV) |
| --- | --- | --- |
| C-H | CCC(=O)Nc1cc[c]c([N+](=O)[O-])c1 + [H] | 5.043 |
| C-H | CCC(=O)Nc1[c]c([N+](=O)[O-])ccc1 + [H] | 5.024 |
| C-H | CCC(=O)Nc1[c]ccc([N+](=O)[O-])c1 + [H] | 4.930 |
| C-H | CCC(=O)Nc1c[c]cc([N+](=O)[O-])c1 + [H] | 4.915 |
| C-N | CCC([NH])=O + O=[N+]([O-])c1c[c]ccc1 | 4.794 |
| C-H | [CH2]CC(=O)Nc1cccc([N+](=O)[O-])c1 + [H] | 4.397 |
| N-H | CCC(=O)[N]c1cccc([N+](=O)[O-])c1 + [H] | 4.272 |
| C-H | C[CH]C(=O)Nc1cccc([N+](=O)[O-])c1 + [H] | 4.031 |
| C-C | [CH2]C + O=[C]Nc1cccc([N+](=O)[O-])c1 | 3.820 |
| C-C | [CH3] + [CH2]C(=O)Nc1cccc([N+](=O)[O-])c1 | 3.741 |
| C-N | CC[C]=O + [NH]c1cccc([N+](=O)[O-])c1 | 3.673 |
| C-N | CCC(=O)Nc1c[c]ccc1 + O=[N+][O-] | 3.194 |